Calculated heats of reaction (gas phase, 298.15 K, from a machine-learned potential, ±0.6 kcal/mol)

| reaction | type | reaction enthalpy (kcal/mol) |
| --- | --- | --- |
| O=S1CC2CNCNC2C1 + O = C1NCC2CSCC2N1 + OO | reverse of the oxidation of the sulfur atom with hydrogen peroxide | 51.1 |